Reaction thermochemistry, calculated (isolated molecules, 298.15 K, from a machine-learned potential, ±0.02 eV)

reaction	type	ΔH (eV)	Gibbs energy of reaction (eV)	log10 K
C=C(C)C1C=CCC1 + bromine (BrBr) ⇌ CC(Br)(CBr)C1C=CCC1	addition of bromine to the C=C bond	-1.307	-0.788	13.3
C=C(C)C1C=CCC1 + hydrogen ([H][H]) ⇌ isopropenylcyclopentane (C=C(C)C1CCCC1)	hydrogenation of the C=C bond	-1.143	-0.779	13.2
CC#CC(N)CN + chlorine (ClCl) ⇌ CC#CC(N)C(N)Cl + hydrogen chloride (Cl)	chlorination of a saturated carbon	-1.547	-1.509	25.5
CC#CC(N)CN + chlorine (ClCl) ⇌ CC#CC(N)(Cl)CN + hydrogen chloride (Cl)	chlorination of a saturated carbon	-1.498	-1.457	24.6
CSNC(=O)NCCl + water (O) ⇌ CSN + O=C(O)NCCl	hydrolysis of the C(=O)-N bond	0.186	0.117	-2.0
CSNC(=O)NCCl + chlorine (ClCl) ⇌ CSNC(=O)NC(Cl)Cl + hydrogen chloride (Cl)	chlorination of a saturated carbon	-1.104	-1.083	18.3